A relaxed molecule, calculated positions (Å). Atoms in the order of the SMILES, hydrogens last

# O=C(O)/C=C\c1cccs1

Bonds of each atom but hydrogen, with their lengths:
O1: C2 1.22
C2: O1 1.22, O3 1.35, C4 1.46
O3: C2 1.35, H11 0.96
C4: C2 1.46, C5 1.35, H12 1.09
C5: C4 1.35, C6 1.45, H13 1.09
C6: C5 1.45, C7 1.37, S10 1.73
C7: C6 1.37, C8 1.41, H14 1.08
C8: C7 1.41, C9 1.37, H15 1.08
C9: C8 1.37, S10 1.69, H16 1.08
S10: C6 1.73, C9 1.69

Double bonds: O1=C2, C4=C5
Aromatic bonds: C6:C7, C6:S10, C7:C8, C8:C9, C9:S10

C4=C5 Z: C2 and C6 on the same side

atom,x (Å),y (Å),z (Å)
O1,0.56,2.10,-0.82
C2,1.08,2.14,0.28
O3,1.75,3.23,0.70
C4,1.09,1.10,1.31
C5,0.54,-0.13,1.28
C6,-0.24,-0.85,0.29
C7,-0.70,-0.55,-0.97
C8,-1.43,-1.61,-1.55
C9,-1.53,-2.70,-0.73
S10,-0.73,-2.45,0.74
H11,1.70,3.87,-0.02
H12,1.63,1.38,2.21
H13,0.70,-0.71,2.19
H14,-0.51,0.40,-1.45
H15,-1.88,-1.56,-2.53
H16,-2.03,-3.64,-0.93